# Computed conformers of C=Cc1cccc(/C=C\CCO)c1 (gas phase, atoms numbered as in the SMILES, hydrogens last, from a machine-learned potential, ±0.4 kJ/mol)

conformer: shape | relative energy (kJ/mol)
1: C1-C2-C3-C4 -171°; C6-C7-C8-C9 41°; C8-C9-C10-C11 -111°; C9-C10-C11-O12 61°; C10-C11-O12-H26 -58° | 0.00
2: C1-C2-C3-C4 -179°; C6-C7-C8-C9 138°; C8-C9-C10-C11 -118°; C9-C10-C11-O12 66°; C10-C11-O12-H26 -48° | 3.37
3: C1-C2-C3-C4 3°; C6-C7-C8-C9 -138°; C8-C9-C10-C11 117°; C9-C10-C11-O12 -66°; C10-C11-O12-H26 48° | 3.75
4: C1-C2-C3-C4 -4°; C6-C7-C8-C9 -138°; C8-C9-C10-C11 -117°; C9-C10-C11-O12 68°; C10-C11-O12-H26 -175° | 4.37